## Bond strengths of OCC(O)Cc1ccccc1, calculated (gas phase, 298.15 K, machine-learned potential, ±2 kJ/mol)

| bond | radicals formed | bond dissociation enthalpy (kJ/mol) |
| --- | --- | --- |
| C-H | OCC(O)Cc1cc[c]cc1 + hydrogen atom ([H]) | 472.9 |
| C-H | OCC(O)Cc1[c]cccc1 + hydrogen atom ([H]) | 471.8 |
| C-H | OCC(O)Cc1c[c]ccc1 + hydrogen atom ([H]) | 471.4 |
| O-H | [O]C(CO)Cc1ccccc1 + hydrogen atom ([H]) | 449.2 |
| O-H | [O]CC(O)Cc1ccccc1 + hydrogen atom ([H]) | 445.0 |
| C-C | [CH2]C(O)CO + phenyl radical ([c]1ccccc1) | 436.3 |
| C-O | OC[CH]Cc1ccccc1 + hydroxyl radical ([OH]) | 412.0 |
| C-O | hydroxyl radical ([OH]) + [CH2]C(O)Cc1ccccc1 | 404.2 |
| C-H | O[CH]C(O)Cc1ccccc1 + hydrogen atom ([H]) | 400.0 |
| C-H | OC[C](O)Cc1ccccc1 + hydrogen atom ([H]) | 396.3 |
| C-H | OCC(O)[CH]c1ccccc1 + hydrogen atom ([H]) | 378.4 |
| C-C | [CH2]O + O[CH]Cc1ccccc1 | 359.1 |
| C-C | O[CH]CO + benzyl radical ([CH2]c1ccccc1) | 315.6 |